Bonds broken and formed (calculated, isolated molecules, 298.15 K, bond dissociation enthalpies in kJ/mol, machine-learned potential, ±1.8 kJ/mol)

COC(=O)CN + C → COC + NCC=O; broken O-C in COC(=O)CN 417.2, C-H in C 438.0; formed O-C in COC 349.5, C-H in NCC=O 371.8; ΔH 855.2 - 721.3 = 133.9 kJ/mol

CC(=O)CC(=O)C=CC(O)C(N)=O + OO → CC(=O)CC(=O)C=CC(O)O + NC(=O)O; broken C-C in CC(=O)CC(=O)C=CC(O)C(N)=O 249.9, O-O in OO 209.5; formed C-O in CC(=O)CC(=O)C=CC(O)O 295.6, C-O in NC(=O)O 457.1; ΔH 459.4 - 752.7 = -293.3 kJ/mol

CC(=O)N=CN + C → CCC(=O)N=CN + [H][H]; broken C-H in CC(=O)N=CN 404.4, C-H in C 438.0; formed C-C in CCC(=O)N=CN 355.0, H-H in [H][H] 435.4; ΔH 842.4 - 790.4 = 52.0 kJ/mol